Electron affinities of radicals (computed, isolated molecules, 298.15 K, ±2 kJ/mol)

| radical | anion | electron affinity (kJ/mol) |
| --- | --- | --- |
| CCOC1=N[N]N=C1 | CCOc1cn[n-]n1 | 279.6 |
| [O]C(=O)c1ccc2ccc(F)cc2n1 | O=C([O-])c1ccc2ccc(F)cc2n1 | 361.2 |